**Calculated geometry (gas phase, Å, at the energy minimum)**

C=C(C)[C@H]1CCC=C[C@@H]1[N+](=O)[O-], C9H13NO2

25
C=C(C)[C@H]1CCC=C[C@@H]1[N+](=O)[O-]
C 0.0752 1.5571 2.2466
C -0.5704 0.9208 1.2669
C -2.0251 1.1630 0.9866
C 0.1652 -0.0616 0.3916
C -0.5277 -1.4203 0.2725
C 0.3748 -2.4232 -0.4361
C 1.0062 -1.8341 -1.6616
C 1.0065 -0.5297 -1.9336
C 0.3650 0.4768 -1.0257
N 1.2431 1.7005 -0.9604
O 2.3692 1.5601 -0.5119
O 0.7679 2.7533 -1.3581
H 1.1257 1.3799 2.4320
H -0.4309 2.2745 2.8778
H -2.1822 1.5144 -0.0347
H -2.6082 0.2489 1.1070
H -2.4252 1.9141 1.6634
H 1.1629 -0.2177 0.8080
H -1.4584 -1.3087 -0.2894
H -0.7927 -1.7796 1.2672
H -0.1918 -3.3146 -0.7097
H 1.1645 -2.7620 0.2412
H 1.4878 -2.5114 -2.3556
H 1.4653 -0.1540 -2.8390
H -0.5665 0.8535 -1.4449

Rotational constants (GHz): 1.118, 0.950, 0.633

C=C(C)[C@H]1CCC=C[C@H]1c1ccccc1, C15H18

33
C=C(C)[C@H]1CCC=C[C@H]1c1ccccc1
C 0.7921 3.0198 -0.0547
C 0.3142 1.8782 -0.5578
C 0.9071 1.2637 -1.7937
C -0.8551 1.1898 0.1108
C -1.8255 0.5435 -0.8751
C -3.0995 0.1122 -0.1591
C -2.8035 -0.5969 1.1291
C -1.6075 -0.5813 1.7209
C -0.4139 0.1646 1.1912
C 0.6815 -0.7770 0.7365
C 2.0177 -0.4494 0.9745
C 3.0459 -1.2587 0.5068
C 2.7529 -2.4174 -0.2050
C 1.4259 -2.7663 -0.4286
C 0.3990 -1.9557 0.0453
H 0.3472 3.4765 0.8203
H 1.6368 3.5241 -0.5048
H 0.1777 1.2503 -2.6052
H 1.2158 0.2324 -1.6211
H 1.7733 1.8336 -2.1244
H -1.4112 1.9582 0.6570
H -2.0662 1.2460 -1.6745
H -1.3510 -0.3222 -1.3429
H -3.7215 0.9886 0.0491
H -3.6989 -0.5341 -0.8035
H -3.6144 -1.1425 1.5971
H -1.4603 -1.1375 2.6396
H 0.0082 0.7506 2.0129
H 2.2500 0.4577 1.5169
H 4.0746 -0.9862 0.6980
H 3.5513 -3.0479 -0.5705
H 1.1883 -3.6727 -0.9680
H -0.6310 -2.2440 -0.1169

Rotational constants (GHz): 0.850, 0.546, 0.417

C=C[C@H]1C=CCC[C@H]1B(O)O, C8H13BO2

24
C=C[C@H]1C=CCC[C@H]1B(O)O
C 2.6243 -1.8985 0.7216
C 1.4295 -1.5416 0.2535
C 1.0345 -0.1260 -0.0553
C 0.6302 0.0239 -1.5040
C -0.3373 0.8484 -1.9212
C -1.1214 1.7376 -1.0000
C -0.5143 1.7820 0.4006
C -0.0810 0.3836 0.8781
B -1.3367 -0.5785 0.9907
O -1.9568 -0.6799 2.1999
O -1.8670 -1.2842 -0.0538
H 3.3976 -1.1622 0.8998
H 2.8582 -2.9295 0.9429
H 0.6755 -2.3058 0.0880
H 1.9227 0.4966 0.1069
H 1.1794 -0.5645 -2.2303
H -0.5683 0.8954 -2.9793
H -1.1631 2.7429 -1.4236
H -2.1581 1.3890 -0.9589
H 0.3659 2.4304 0.3843
H -1.2229 2.2218 1.1029
H 0.3373 0.4788 1.8825
H -2.7284 -1.2492 2.1512
H -1.4001 -1.1111 -0.8765

Rotational constants (GHz): 1.261, 1.073, 0.765

C=C[C@H]1C=CCC[C@@H]1C(=O)OC, C10H14O2

26
C=C[C@H]1C=CCC[C@@H]1C(=O)OC
C -1.7305 -2.4042 0.6547
C -0.7243 -1.6345 1.0660
C -0.6938 -0.1395 0.9288
C -0.4505 0.5169 2.2630
C 0.3836 1.5413 2.4510
C 1.1454 2.1975 1.3376
C 0.6051 1.7920 -0.0272
C 0.3855 0.2790 -0.0796
C -0.0361 -0.1341 -1.4655
O -1.0899 0.1556 -1.9749
O 0.9106 -0.8532 -2.0887
C 0.5608 -1.2628 -3.4154
H -2.6112 -1.9734 0.1965
H -1.6966 -3.4788 0.7630
H 0.1529 -2.0891 1.5166
H -1.6612 0.1848 0.5332
H -0.9889 0.1018 3.1068
H 0.5223 1.9310 3.4520
H 2.2047 1.9344 1.4159
H 1.0951 3.2819 1.4493
H 1.2927 2.1019 -0.8152
H -0.3514 2.2833 -0.2145
H 1.3213 -0.2291 0.1624
H -0.3540 -1.8490 -3.3982
H 0.4139 -0.3942 -4.0519
H 1.3946 -1.8597 -3.7658

Rotational constants (GHz): 1.333, 0.734, 0.536